# Isomers, calculated (isolated molecules, 298.15 K)

## C8H14O3S2 (±2 kJ/mol)

isomer                                enthalpy above the lowest of these (kJ/mol)
C=C[C@@H](OC/C=C/S(C)(=O)=O)SC        189
CS(=O)(=O)COC(=S)CC1CCC1              149
C=C[C@@H](OC/C=C/[S@](C)=O)[S@](C)=O  303
CCO[C@@]1(C(=O)OC)C[C@@H](SC)S1       70
CS[C@@H]1C[C@@H](S(C)(=O)=O)CCC1=O    0

## C10H20N2OS (±1 kJ/mol)

isomer                               enthalpy above the lowest of these (kJ/mol)
CS[C@@H]1C[C@H](NC(C)=O)N(C(C)C)C1   0
CS[C@@H]1C[C@@H](NC(C)=O)N(C(C)C)C1  4

## C9H13NO2 (±0.9 kJ/mol)

isomer                                enthalpy above the lowest of these (kJ/mol)
O=[N+]([O-])[C@@H]1CCC=C[C@H]1C1CC1   0
O=[N+]([O-])[C@@H]1CCC=C[C@@H]1C1CC1  4